# Enthalpies of isomers, calculated (gas phase, 298.15 K)

## C14H17F3 (±0.3 kcal/mol)

| isomer | relative enthalpy (kcal/mol) |
| --- | --- |
| FC(F)(F)[C@H]1CCC[C@@H](Cc2ccccc2)C1 | 0.0 |
| FC(F)(F)[C@H]1CCC[C@H](Cc2ccccc2)C1 | 1.6 |

## C13H25NO (±0.2 kcal/mol)

| isomer | relative enthalpy (kcal/mol) |
| --- | --- |
| CCO[C@H]1CCC[C@@H]2CCCC[C@H]2CN1 | 0.0 |
| CCO[C@H]1CCC[C@H]2CCCC[C@@H]2CN1 | 1.1 |
| CCO[C@H]1CCC[C@@H]2CCCC[C@@H]2CN1 | 5.2 |
| CCO[C@H]1CCC[C@H]2CCCC[C@H]2CN1 | 9.0 |

## C10H15FN2O5 (±0.8 kcal/mol)

| isomer | relative enthalpy (kcal/mol) |
| --- | --- |
| COC[C@](C)(c1nnc(OC)o1)[C@@H](F)C(=O)OC | 0.0 |
| CCC[C@](CF)(COC)Oc1noc(C(=O)O)n1 | 3.6 |

## C12H13NOS (±0.7 kcal/mol)

| isomer | relative enthalpy (kcal/mol) |
| --- | --- |
| C=C[C@H](S/C=C/c1ccccc1)C(N)=O | 0.0 |
| Cc1ccc(-c2ccc([S@](C)=O)[nH]2)cc1 | 1.3 |
| C[S@](=O)[C@@H]1C=C[C@@H](c2ccncc2)C=C1 | 24.6 |

## C7H11ClOS (±0.2 kcal/mol)

| isomer | relative enthalpy (kcal/mol) |
| --- | --- |
| C=C[C@H](Cl)OC/C=C/SC | 0.0 |
| C=C[C@H](Cl)OC/C=C\SC | 0.4 |

## C4H4N4O3 (±0.5 kcal/mol)

| isomer | relative enthalpy (kcal/mol) |
| --- | --- |
| O=C(O)c1nnc(/C=N\O)[nH]1 | 0.0 |
| COC(=O)c1nnn(C=O)n1 | 8.3 |
| NC(=O)c1nc([N+](=O)[O-])c[nH]1 | 13.4 |
| NC(=O)c1c[nH]c([N+](=O)[O-])n1 | 17.0 |
| NC(=O)c1cc([N+](=O)[O-])[nH]n1 | 30.3 |
| O=Cc1ncn(C[N+](=O)[O-])n1 | 52.2 |
| CC(=O)n1cnnc1[N+](=O)[O-] | 55.8 |
| CC(=O)c1[nH]nnc1[N+](=O)[O-] | 60.9 |

## C7H12N2O (±0.5 kcal/mol)

| isomer | relative enthalpy (kcal/mol) |
| --- | --- |
| COc1nc(C(C)C)c[nH]1 | 0.0 |
| COc1c[nH]c(C(C)C)n1 | 3.5 |
| CC(C)c1cc(CO)[nH]n1 | 8.3 |

## C5H12BNO4S (±0.2 kcal/mol)

| isomer | relative enthalpy (kcal/mol) |
| --- | --- |
| NS(=O)(=O)[C@H]1CC[C@H](B(O)O)C1 | 0.0 |
| NS(=O)(=O)[C@H]1CC[C@@H](B(O)O)C1 | 1.3 |